Computed vibrations (isolated molecules, harmonic)

O=C(O)C=C=CCc1ccc(F)cc1, C11H9FO2:

Vibrational wavenumbers, cm⁻¹: 24, 44, 46, 70, 93, 157, 208, 258, 308, 369, 386, 421, 424, 462, 474, 524, 580, 641, 650, 669, 682, 718, 782, 809, 831, 845, 860, 884, 914, 946, 954, 964, 980, 1035, 1112, 1118, 1151, 1178, 1204, 1234, 1264, 1267, 1320, 1327, 1344, 1380, 1449, 1462, 1486, 1555, 1645, 1661, 1796, 2024, 3034, 3076, 3154, 3180, 3184, 3196, 3215, 3216, 3778
Zero-point energy: 108.7 kcal/mol
Entropy at 298.15 K (vibrations below 60 cm^-1 counted as 60): 472.4 J/(mol K)
Rotational constants (GHz): 0.932, 0.472, 0.358

O=C(O)CC=C=CCBr, C6H7BrO2:

Vibrational wavenumbers, cm⁻¹: 20, 29, 57, 113, 165, 192, 255, 303, 417, 516, 533, 559, 615, 636, 660, 762, 855, 893, 905, 951, 1021, 1080, 1156, 1160, 1175, 1220, 1237, 1288, 1328, 1406, 1458, 1471, 1490, 1821, 2032, 3043, 3108, 3118, 3161, 3169, 3184, 3769
Zero-point energy: 74.8 kcal/mol
Entropy at 298.15 K (vibrations below 60 cm^-1 counted as 60): 429.7 J/(mol K)
Rotational constants (GHz): 2.426, 0.325, 0.304

O=C(O)CC=C=CCCCl, C7H9ClO2:

Vibrational wavenumbers, cm⁻¹: 26, 40, 47, 69, 114, 145, 247, 262, 318, 398, 431, 513, 543, 612, 644, 664, 675, 717, 864, 880, 899, 918, 951, 978, 1055, 1091, 1155, 1160, 1183, 1217, 1244, 1289, 1321, 1335, 1386, 1405, 1454, 1467, 1481, 1490, 1819, 2035, 3025, 3043, 3076, 3096, 3118, 3152, 3158, 3168, 3772
Zero-point energy: 93.1 kcal/mol
Entropy at 298.15 K (vibrations below 60 cm^-1 counted as 60): 445.5 J/(mol K)
Rotational constants (GHz): 2.107, 0.489, 0.420

O=C(O)CC=C=CC[N+](=O)[O-], C6H7NO4:

Vibrational wavenumbers, cm⁻¹: 18, 25, 32, 49, 108, 160, 194, 252, 315, 415, 470, 514, 532, 571, 623, 652, 658, 702, 794, 876, 896, 928, 940, 975, 1056, 1096, 1159, 1162, 1218, 1220, 1286, 1318, 1347, 1402, 1413, 1458, 1476, 1483, 1616, 1821, 2037, 3050, 3102, 3116, 3172, 3173, 3190, 3771
Zero-point energy: 82.7 kcal/mol
Entropy at 298.15 K (vibrations below 60 cm^-1 counted as 60): 449.0 J/(mol K)
Rotational constants (GHz): 2.252, 0.413, 0.382

O=C(O)CC=C=CC[SiH3], C6H10O2Si:

Vibrational wavenumbers, cm⁻¹: 22, 30, 50, 103, 134, 161, 209, 236, 320, 411, 502, 513, 541, 557, 621, 624, 658, 705, 790, 841, 891, 899, 938, 944, 964, 967, 991, 1072, 1156, 1157, 1168, 1197, 1220, 1289, 1328, 1403, 1450, 1458, 1477, 1821, 2029, 2247, 2250, 2254, 3041, 3043, 3101, 3112, 3140, 3164, 3772
Zero-point energy: 90.0 kcal/mol
Entropy at 298.15 K (vibrations below 60 cm^-1 counted as 60): 440.8 J/(mol K)
Rotational constants (GHz): 2.544, 0.488, 0.449

O=C(O)CCC=C=CB(O)O, C6H9BO4:

Vibrational wavenumbers, cm⁻¹: 31, 63, 90, 100, 141, 156, 186, 258, 336, 367, 418, 436, 535, 568, 579, 586, 613, 645, 730, 757, 770, 797, 831, 883, 899, 973, 1004, 1025, 1047, 1054, 1109, 1170, 1219, 1227, 1253, 1332, 1341, 1367, 1413, 1417, 1458, 1485, 1497, 1797, 2002, 3063, 3080, 3117, 3141, 3145, 3152, 3736, 3750, 3857
Zero-point energy: 97.2 kcal/mol
Entropy at 298.15 K (vibrations below 60 cm^-1 counted as 60): 442.9 J/(mol K)
Rotational constants (GHz): 1.735, 0.747, 0.599